# Computed bond dissociation enthalpy by substituent (isolated molecules, 298.15 K, ±2 kJ/mol)

substituent: molecule; product; bond dissociation enthalpy (kJ/mol)
- H: CNC(=O)c1cccc(C(N)=O)c1; CNC(=O)c1[c]ccc(C(N)=O)c1 + [H]; 464.3
- nitro: NC(=O)c1cccc(C(=O)NC[N+](=O)[O-])c1; NC(=O)c1cc[c]c(C(=O)NC[N+](=O)[O-])c1 + [H]; 465.5
- acetyl: CC(=O)CNC(=O)c1cccc(C(N)=O)c1; CC(=O)CNC(=O)c1[c]ccc(C(N)=O)c1 + [H]; 466.5
- isopropyl: CC(C)CNC(=O)c1cccc(C(N)=O)c1; CC(C)CNC(=O)c1[c]ccc(C(N)=O)c1 + [H]; 463.9
- hydroxymethyl: NC(=O)c1cccc(C(=O)NCCO)c1; NC(=O)c1cc[c]c(C(=O)NCCO)c1 + [H]; 465.1
- chloro: NC(=O)c1cccc(C(=O)NCCl)c1; NC(=O)c1cc[c]c(C(=O)NCCl)c1 + [H]; 465.6
- cyano: N#CCNC(=O)c1cccc(C(N)=O)c1; N#CCNC(=O)c1[c]ccc(C(N)=O)c1 + [H]; 465.6
- bromo: NC(=O)c1cccc(C(=O)NCBr)c1; NC(=O)c1cc[c]c(C(=O)NCBr)c1 + [H]; 464.3
- methoxy: COCNC(=O)c1cccc(C(N)=O)c1; COCNC(=O)c1[c]ccc(C(N)=O)c1 + [H]; 464.0
- trifluoromethyl: NC(=O)c1cccc(C(=O)NCC(F)(F)F)c1; NC(=O)c1cc[c]c(C(=O)NCC(F)(F)F)c1 + [H]; 464.7
- carboxy: NC(=O)c1cccc(C(=O)NCC(=O)O)c1; NC(=O)c1cc[c]c(C(=O)NCC(=O)O)c1 + [H]; 465.8
- ethynyl: C#CCNC(=O)c1cccc(C(N)=O)c1; C#CCNC(=O)c1[c]ccc(C(N)=O)c1 + [H]; 465.5
- methylsulfonyl: CS(=O)(=O)CNC(=O)c1cccc(C(N)=O)c1; CS(=O)(=O)CNC(=O)c1[c]ccc(C(N)=O)c1 + [H]; 465.7
- mercapto: NC(=O)c1cccc(C(=O)NCS)c1; NC(=O)c1cc[c]c(C(=O)NCS)c1 + [H]; 465.8
- methoxycarbonyl: COC(=O)CNC(=O)c1cccc(C(N)=O)c1; COC(=O)CNC(=O)c1[c]ccc(C(N)=O)c1 + [H]; 466.4
- formyl: NC(=O)c1cccc(C(=O)NCC=O)c1; NC(=O)c1cc[c]c(C(=O)NCC=O)c1 + [H]; 466.2
- ethyl: CCCNC(=O)c1cccc(C(N)=O)c1; CCCNC(=O)c1[c]ccc(C(N)=O)c1 + [H]; 464.1
- vinyl: C=CCNC(=O)c1cccc(C(N)=O)c1; C=CCNC(=O)c1[c]ccc(C(N)=O)c1 + [H]; 464.6
- carbamoyl: NC(=O)CNC(=O)c1cccc(C(N)=O)c1; NC(=O)CNC(=O)c1[c]ccc(C(N)=O)c1 + [H]; 464.9
- tert-butyl: CC(C)(C)CNC(=O)c1cccc(C(N)=O)c1; CC(C)(C)CNC(=O)c1[c]ccc(C(N)=O)c1 + [H]; 463.9

- carbamoyl: CS(=O)(=O)c1cccc(C(=O)CC(N)=O)c1; CS(=O)(=O)c1[c]ccc(C(=O)CC(N)=O)c1 + [H]; 483.2
- chloro: CS(=O)(=O)c1cccc(C(=O)CCl)c1; CS(=O)(=O)c1[c]ccc(C(=O)CCl)c1 + [H]; 480.2
- vinyl: C=CCC(=O)c1cccc(S(C)(=O)=O)c1; C=CCC(=O)c1cc[c]c(S(C)(=O)=O)c1 + [H]; 479.2
- cyano: CS(=O)(=O)c1cccc(C(=O)CC#N)c1; CS(=O)(=O)c1[c]ccc(C(=O)CC#N)c1 + [H]; 481.9
- cyclopropyl: CS(=O)(=O)c1cccc(C(=O)CC2CC2)c1; CS(=O)(=O)c1[c]ccc(C(=O)CC2CC2)c1 + [H]; 479.1
- methylsulfonyl: CS(=O)(=O)CC(=O)c1cccc(S(C)(=O)=O)c1; CS(=O)(=O)CC(=O)c1cc[c]c(S(C)(=O)=O)c1 + [H]; 482.6
- bromo: CS(=O)(=O)c1cccc(C(=O)CBr)c1; CS(=O)(=O)c1[c]ccc(C(=O)CBr)c1 + [H]; 480.4
- nitro: CS(=O)(=O)c1cccc(C(=O)C[N+](=O)[O-])c1; CS(=O)(=O)c1[c]ccc(C(=O)C[N+](=O)[O-])c1 + [H]; 481.9
- methylthio: CSCC(=O)c1cccc(S(C)(=O)=O)c1; CSCC(=O)c1cc[c]c(S(C)(=O)=O)c1 + [H]; 480.1
- ethynyl: C#CCC(=O)c1cccc(S(C)(=O)=O)c1; C#CCC(=O)c1cc[c]c(S(C)(=O)=O)c1 + [H]; 480.2
- carboxy: CS(=O)(=O)c1cccc(C(=O)CC(=O)O)c1; CS(=O)(=O)c1[c]ccc(C(=O)CC(=O)O)c1 + [H]; 479.4
- ethyl: CCCC(=O)c1cccc(S(C)(=O)=O)c1; CCCC(=O)c1cc[c]c(S(C)(=O)=O)c1 + [H]; 479.1
- dimethylamino: CN(C)CC(=O)c1cccc(S(C)(=O)=O)c1; CN(C)CC(=O)c1cc[c]c(S(C)(=O)=O)c1 + [H]; 479.4
- tert-butyl: CC(C)(C)CC(=O)c1cccc(S(C)(=O)=O)c1; CC(C)(C)CC(=O)c1cc[c]c(S(C)(=O)=O)c1 + [H]; 479.1
- fluoro: CS(=O)(=O)c1cccc(C(=O)CF)c1; CS(=O)(=O)c1[c]ccc(C(=O)CF)c1 + [H]; 480.3
- mercapto: CS(=O)(=O)c1cccc(C(=O)CS)c1; CS(=O)(=O)c1[c]ccc(C(=O)CS)c1 + [H]; 480.0
- hydroxy: CS(=O)(=O)c1cccc(C(=O)CO)c1; CS(=O)(=O)c1[c]ccc(C(=O)CO)c1 + [H]; 479.4
- hydroxymethyl: CS(=O)(=O)c1cccc(C(=O)CCO)c1; CS(=O)(=O)c1[c]ccc(C(=O)CCO)c1 + [H]; 479.3
- acetyl: CC(=O)CC(=O)c1cccc(S(C)(=O)=O)c1; CC(=O)CC(=O)c1cc[c]c(S(C)(=O)=O)c1 + [H]; 482.4
- acetamido: CC(=O)NCC(=O)c1cccc(S(C)(=O)=O)c1; CC(=O)NCC(=O)c1cc[c]c(S(C)(=O)=O)c1 + [H]; 479.8

- ethyl: CCCCCCCC(F)(F)F; CC[CH]CCCCC(F)(F)F + [H]; 412.0
- ethynyl: C#CCCCCCC(F)(F)F; C#C[CH]CCCCC(F)(F)F + [H]; 372.2
- chloro: FC(F)(F)CCCCCCl; FC(F)(F)CCCC[CH]Cl + [H]; 406.7
- methoxy: COCCCCCC(F)(F)F; CO[CH]CCCCC(F)(F)F + [H]; 397.7
- cyclopropyl: FC(F)(F)CCCCCC1CC1; FC(F)(F)CCCC[CH]C1CC1 + [H]; 406.6
- methyl: CCCCCCC(F)(F)F; C[CH]CCCCC(F)(F)F + [H]; 413.2
- trifluoromethyl: FC(F)(F)CCCCCC(F)(F)F; FC(F)(F)[CH]CCCCC(F)(F)F + [H]; 425.5
- vinyl: C=CCCCCCC(F)(F)F; C=C[CH]CCCCC(F)(F)F + [H]; 357.6
- fluoro: FCCCCCC(F)(F)F; F[CH]CCCCC(F)(F)F + [H]; 416.9
- mercapto: FC(F)(F)CCCCCS; FC(F)(F)CCCC[CH]S + [H]; 393.7
- hydroxymethyl: OCCCCCCC(F)(F)F; OC[CH]CCCCC(F)(F)F + [H]; 417.4
- benzyl: FC(F)(F)CCCCCCc1ccccc1; FC(F)(F)CCCC[CH]Cc1ccccc1 + [H]; 406.4
- methylthio: CSCCCCCC(F)(F)F; CS[CH]CCCCC(F)(F)F + [H]; 387.2
- hydroxy: OCCCCCC(F)(F)F; O[CH]CCCCC(F)(F)F + [H]; 397.7
- tert-butyl: CC(C)(C)CCCCCC(F)(F)F; CC(C)(C)[CH]CCCCC(F)(F)F + [H]; 416.1
- H: CCCCCC(F)(F)F; [CH2]CCCCC(F)(F)F + [H]; 424.7
- acetamido: CC(=O)NCCCCCC(F)(F)F; CC(=O)N[CH]CCCCC(F)(F)F + [H]; 390.1
- aminomethyl: NCCCCCCC(F)(F)F; NC[CH]CCCCC(F)(F)F + [H]; 414.9
- amino: NCCCCCC(F)(F)F; N[CH]CCCCC(F)(F)F + [H]; 384.0
- acetyl: CC(=O)CCCCCC(F)(F)F; CC(=O)[CH]CCCCC(F)(F)F + [H]; 385.2